Enthalpies of homolysis of CC(C)CC(CO)C(C)(C)C, calculated (isolated molecules, 298.15 K, machine-learned potential, ±0.5 kcal/mol):

| bond | radicals formed | enthalpy of homolysis (kcal/mol) |
| --- | --- | --- |
| C-C | methyl radical, [CH3] + C[CH]CC(CO)C(C)(C)C | 87.0 |
| C-C | isopropyl radical, C[CH]C + [CH2]C(CO)C(C)(C)C | 85.0 |
| C-C | [CH2]C(C)C + CC(C)(C)[CH]CO | 84.7 |
| C-C | CC(C)C[CH]C(C)(C)C + [CH2]O | 81.0 |
| C-O | [CH2]C(CC(C)C)C(C)(C)C + hydroxyl radical, [OH] | 91.7 |
| C-C | CC(C)C[CH]CO + tert-butyl radical, C[C](C)C | 80.7 |
| C-C | C[C](C)C(CO)CC(C)C + methyl radical, [CH3] | 82.8 |
| C-H | [CH2]C(C)CC(CO)C(C)(C)C + hydrogen atom, [H] | 101.4 |
| C-H | C[C](C)CC(CO)C(C)(C)C + hydrogen atom, [H] | 96.2 |
| C-H | CC(C)[CH]C(CO)C(C)(C)C + hydrogen atom, [H] | 96.6 |
| C-H | CC(C)C[C](CO)C(C)(C)C + hydrogen atom, [H] | 94.7 |
| C-H | CC(C)CC([CH]O)C(C)(C)C + hydrogen atom, [H] | 93.0 |
| O-H | CC(C)CC(C[O])C(C)(C)C + hydrogen atom, [H] | 103.6 |
| C-H | [CH2]C(C)(C)C(CO)CC(C)C + hydrogen atom, [H] | 101.1 |